# Isomers of C19H37NO2Si, calculated (gas phase, 298.15 K, ±4 kJ/mol)

isomer: ΔH relative to the lowest isomer listed (kJ/mol)
- C[Si](C)(C)[C@@]1(CN2CCCC2)CC[C@@]2([C@@H](O)CCO)CCC[C@H]21: 27
- C[Si](C)(C)[C@@H](N)[C@@H]1CCO[C@H]1OC[C@@H]1CCC[C@@H]2CCCC[C@H]21: 0